Electron affinities of radicals, calculated (isolated molecules, 298.15 K, ±0.5 kcal/mol):

| radical | anion | electron affinity (kcal/mol) |
| --- | --- | --- |
| CN(C)C1=CC(C(F)(F)F)=N[N]1 | CN(C)c1cc(C(F)(F)F)n[n-]1 | 61.8 |
| CN(C)C1=CC(C2CC2)=N[N]1 | CN(C)c1cc(C2CC2)n[n-]1 | 46.8 |
| CN(C)C1=N[N]C(C=O)=C1 | CN(C)c1cc(C=O)[n-]n1 | 63.2 |
| CN(C)C1=CC(C=O)=N[N]1 | CN(C)c1cc(C=O)n[n-]1 | 63.1 |
| CN(C)c1cc(C[NH])[nH]n1 | CN(C)c1cc(C[NH-])[nH]n1 | 31.9 |
| CN(C)C1=N[N]C(CN)=C1 | CN(C)c1cc(CN)[n-]n1 | 50.4 |
| CN(C)C1=N[N]C(Cc2ccccc2)=C1 | CN(C)c1cc(Cc2ccccc2)[n-]n1 | 50.9 |
| CN(C)C1=CC(Cc2ccccc2)=N[N]1 | CN(C)c1cc(Cc2ccccc2)n[n-]1 | 50.8 |
| CN(C)c1cc([O])[nH]n1 | CN(C)c1cc([O-])[nH]n1 | 47.1 |
| CN(C)C1=N[N]C(O)=C1 | CN(C)c1cc(O)[n-]n1 | 46.7 |
| [CH2]S(=O)(=O)c1cc(N(C)C)[nH]n1 | [CH2-]S(=O)(=O)c1cc(N(C)C)[nH]n1 | 49.8 |
| CN(C)C1=CC(S(C)(=O)=O)=N[N]1 | CN(C)c1cc(S(C)(=O)=O)n[n-]1 | 66.7 |
| CN(C)c1cc([S])[nH]n1 | CN(C)c1cc([S-])[nH]n1 | 55.6 |
| CN(C)C1=N[N]C(S)=C1 | CN(C)c1cc(S)[n-]n1 | 52.0 |
| COC(=O)C1=N[N]C(Br)=C1 | COC(=O)c1cc(Br)[n-]n1 | 86.8 |
| COC(=O)c1cc(C([O])=O)[nH]n1 | COC(=O)c1cc(C(=O)[O-])[nH]n1 | 98.7 |
| COC(=O)C1=N[N]C(C(=O)O)=C1 | COC(=O)c1cc(C(=O)O)[n-]n1 | 95.0 |